Calculated electron affinities of radicals (isolated molecules, 298.15 K, ±2 kJ/mol):

radical	anion	electron affinity (kJ/mol)
O=C[CH]C(O)c1ccc(Cl)cc1	O=C[CH-]C(O)c1ccc(Cl)cc1	251
[O]C(CC=O)c1ccc(Cl)cc1	O=CCC([O-])c1ccc(Cl)cc1	280
[C]#CC(C)Cl	[C-]#CC(C)Cl	325
[C]#Cc1ncc2c(OC)cc(CC)nc2n1	[C-]#Cc1ncc2c(OC)cc(CC)nc2n1	338